Tautomers, calculated (isolated molecules, 298.15 K, ±3 kJ/mol)

{"tautomer_a": "O=C(O)CNC(=O)Cc1ccccc1", "tautomer_b": "O=C(Cc1ccccc1)NC=C(O)O", "delta_h_a_to_b_kj_per_mol": 77.9, "delta_g_a_to_b_kj_per_mol": 78.2}
{"tautomer_a": "O=C(O)CNC(=O)Cc1ccccc1", "tautomer_b": "O=C(O)CNC(O)=Cc1ccccc1", "delta_h_a_to_b_kj_per_mol": 95.8, "delta_g_a_to_b_kj_per_mol": 95.0}
{"tautomer_a": "O=C(O)CNC(=O)Cc1ccccc1", "tautomer_b": "O=C(O)CN=C(O)Cc1ccccc1", "delta_h_a_to_b_kj_per_mol": 58.0, "delta_g_a_to_b_kj_per_mol": 55.9}
{"tautomer_a": "O=C(O)CNC(=O)Cc1ccccc1", "tautomer_b": "OC(O)=CN=C(O)Cc1ccccc1", "delta_h_a_to_b_kj_per_mol": 135.2, "delta_g_a_to_b_kj_per_mol": 133.1}
{"tautomer_a": "CC(=O)ONCC(F)F", "tautomer_b": "C=C(O)ONCC(F)F", "delta_h_a_to_b_kj_per_mol": 101.8, "delta_g_a_to_b_kj_per_mol": 104.9}
{"tautomer_a": "Nc1[nH]nnc1OC(F)(F)F", "tautomer_b": "N=c1[nH][nH]nc1OC(F)(F)F", "delta_h_a_to_b_kj_per_mol": 78.3, "delta_g_a_to_b_kj_per_mol": 80.4}
{"tautomer_a": "Nc1[nH]nnc1OC(F)(F)F", "tautomer_b": "Nc1nn[nH]c1OC(F)(F)F", "delta_h_a_to_b_kj_per_mol": 8.3, "delta_g_a_to_b_kj_per_mol": 8.1}
{"tautomer_a": "Nc1[nH]nnc1OC(F)(F)F", "tautomer_b": "Nc1n[nH]nc1OC(F)(F)F", "delta_h_a_to_b_kj_per_mol": -21.9, "delta_g_a_to_b_kj_per_mol": -21.4}
{"tautomer_a": "O=[N+]([O-])C1CCCC1CC1CCCC1", "tautomer_b": "[O-][N+](O)=C1CCCC1CC1CCCC1", "delta_h_a_to_b_kj_per_mol": 45.1, "delta_g_a_to_b_kj_per_mol": 45.7}